# Computed electron affinities of radicals (isolated molecules, 298.15 K, ±0.5 kcal/mol)

| radical | anion | electron affinity (kcal/mol) |
| --- | --- | --- |
| CCC([NH])CC(=O)OC | CCC([NH-])CC(=O)OC | 24.8 |
| CCC(N)[CH]C(=O)OC | CCC(N)[CH-]C(=O)OC | 40.8 |
| CCCOC(=O)[CH]Cl | CCCOC(=O)[CH-]Cl | 44.6 |
| [S]c1c[nH]c(C2CC2)n1 | [S-]c1c[nH]c(C2CC2)n1 | 42.4 |
| SC1=C[N]C(C2CC2)=N1 | Sc1c[n-]c(C2CC2)n1 | 56.4 |
| C1C[N]CCSC1 | C1C[N-]CCSC1 | 24.4 |